Computed reaction energies (gas phase, 298.15 K, ±0.03 eV):

reaction: ΔH (eV)
Cc1nnn(C=O)c1Br + FCF -> O=Cn1nnc(C(F)F)c1Br + C: -0.018
OC(O)n1nnc(C(F)F)c1Br -> O=Cn1nnc(C(F)F)c1Br + O: 0.243
O=Cn1nnc(C(F)(F)Cl)c1Br + Cl -> O=Cn1nnc(C(F)F)c1Br + ClCl: 1.158
OCn1nnc(C(F)F)c1Br -> O=Cn1nnc(C(F)F)c1Br + [H][H]: 0.752